**Conformers of N#CCOC(=O)[C@]1(C(=O)O)CCCC[C@H]1S(=O)(=O)Nc1cn[nH]c1, computed (isolated molecules, atoms numbered as in the SMILES, hydrogens last, from a machine-learned potential, ±0.1 kcal/mol)**

conformer	shape	energy above the lowest (kcal/mol)
1	C2-C3-O4-C5 173°; C3-O4-C5-O6 -9°; O4-C5-C7-C8 -157°; C5-C7-C8-O9 150°; C7-C8-O10-H27 17°; C5 on C7 equatorial; C8 on C7 axial; S16 on C15 equatorial; hydrogen bond O10-H···O6 1.70 Å; hydrogen bond N19-H···O9 2.19 Å	0.00
2	C2-C3-O4-C5 -75°; C3-O4-C5-O6 8°; O4-C5-C7-C8 5°; C5-C7-C8-O9 102°; C7-C8-O10-H27 178°; C5 on C7 equatorial; C8 on C7 axial; S16 on C15 equatorial	2.28
3	C2-C3-O4-C5 -136°; C3-O4-C5-O6 -20°; O4-C5-C7-C8 -171°; C5-C7-C8-O9 -96°; C7-C8-O10-H27 -177°; C5 on C7 equatorial; C8 on C7 axial; S16 on C15 equatorial	2.44
4	C2-C3-O4-C5 -80°; C3-O4-C5-O6 7°; O4-C5-C7-C8 6°; C5-C7-C8-O9 110°; C7-C8-O10-H27 179°; C5 on C7 equatorial; C8 on C7 axial; S16 on C15 equatorial	3.56
5	C2-C3-O4-C5 78°; C3-O4-C5-O6 3°; O4-C5-C7-C8 -80°; C5-C7-C8-O9 -91°; C7-C8-O10-H27 -177°; C5 on C7 axial; C8 on C7 equatorial; S16 on C15 axial	5.30